## Computed isomers (isolated molecules, 298.15 K)

### C11H15NOS (±3 kJ/mol)

isomer: ΔH relative to the lowest isomer listed (kJ/mol)
C=C[C@@H](N/C=C\COC)c1cccs1: 0
C=C[C@@H](S/C=C\c1ccco1)N(C)C: 15

### C17H16N2 (±1.2 kJ/mol)

C(#C[C@@]12CC[C@@H]1CNC2)c1nccc2ccccc12: 0
C(#C[C@@]12CC[C@H]1CNC2)c1nccc2ccccc12: 102

### C6H12N2S2 (±0.8 kJ/mol)

C=C(S)[C@@]1(N)S[C@@H]1N(C)C: 0
C=C(S)[C@@]1(N)S[C@H]1N(C)C: 17

### C11H15F3O (±1 kJ/mol)

C=C[C@@H](OC/C=C/C(F)(F)F)C1CCC1: 0
C=C[C@@H](OC/C=C\C(F)(F)F)C1CCC1: 13

### C13H16BNO4 (±1.2 kJ/mol)

COC(=O)[C@@]1(B(O)O)CC[C@H]2c3cnccc3[C@H]2C1: 0
COC(=O)[C@@]1(B(O)O)CC[C@@H]2c3cnccc3[C@@H]2C1: 2

### C16H19N3O4S (±1.4 kJ/mol)

Nc1cccc2cnc(S(=O)(=O)[C@@H]3OCO[C@H]4CCCC[C@@H]43)nc12: 0
Nc1cccc2cnc(S(=O)(=O)[C@@H]3OCO[C@@H]4CCCC[C@@H]34)nc12: 1
Nc1cccc2cnc(S(=O)(=O)[C@@H]3OCO[C@@H]4CCCC[C@H]34)nc12: 6
Nc1cccc2cnc(S(=O)(=O)[C@@H]3OCO[C@H]4CCCC[C@H]43)nc12: 15

### C7H10O4 (±0.9 kJ/mol)

CC(=O)OC/C=C\CC(=O)O: 0
CC(=O)OC/C=C/CC(=O)O: 0

### C12H15NO (±1 kJ/mol)

C=CCC/C(Cc1ccccc1)=N\O: 0
C=CCC/C(Cc1ccccc1)=N/O: 2